Calculated positions (Å) and forces (eV/Å, ±0.009), one bond to hydrogen stretched or pressed. Atoms in the order of the SMILES, hydrogens last

molecule	bond	relaxed length (Å)	length (Å)	force on H, away from its neighbour (eV/Å)	energy above the relaxed shape (eV)
C#CCc1ccc(C#CC)[nH]1	C3–H13	1.089	1.003	3.637	0.143
COc1ccco1	C4–H11	1.073	1.180	-2.914	0.172
C[S@](=O)CC(=O)C(=O)C[C@H]1CO1	C11–H22	1.082	0.995	3.909	0.157
COC(=O)COC(=O)OCCF	C5–H16	1.086	1.194	-2.694	0.161
CCCC(=O)C(=O)CSC	C8–H19	1.087	1.304	-3.968	0.529
CC#C[C@@H]1CC[C@@H](S)CC1	C7–H19	1.094	1.313	-3.768	0.508
COCCN(C)/C=C/c1ccc(N)cc1	C1–H16	1.094	1.006	3.608	0.145

## C#CCc1ccc(C#CC)[nH]1

atom	x (Å)	y (Å)	z (Å)	Fx (eV/Å)	Fy (eV/Å)	Fz (eV/Å)
C1	-1.395	-2.527	-2.653	-0.016	0.023	0.022
C2	-2.007	-1.760	-1.953	0.057	-0.061	0.008
C3	-2.702	-0.830	-1.063	2.202	-1.885	1.832
C4	-1.759	0.089	-0.344	0.088	-0.029	0.056
C5	-1.981	1.306	0.259	0.009	-0.011	-0.016
C6	-0.759	1.718	0.849	-0.020	0.044	0.018
C7	0.177	0.740	0.588	0.028	-0.026	-0.008
C8	1.551	0.649	0.921	0.019	-0.003	0.005
C9	2.724	0.557	1.198	-0.024	-0.004	-0.005
C10	4.138	0.456	1.541	0.010	0.042	0.000
N11	-0.455	-0.246	-0.133	-0.029	-0.004	-0.006
H12	-0.876	-3.203	-3.285	0.009	-0.015	-0.019
H13	-3.355	-0.283	-1.593	-2.361	1.992	-1.919
H14	-3.285	-1.411	-0.344	0.051	-0.033	0.032
H15	-2.918	1.836	0.274	-0.011	0.007	0.007
H16	-0.571	2.624	1.399	-0.004	-0.014	-0.014
H17	4.753	0.396	0.645	-0.002	-0.004	-0.005
H18	4.453	1.330	2.108	-0.006	-0.011	-0.004
H19	4.330	-0.427	2.147	0.002	-0.020	0.012
H20	-0.007	-1.062	-0.514	0.000	0.013	0.004

## COc1ccco1

atom	x (Å)	y (Å)	z (Å)	Fx (eV/Å)	Fy (eV/Å)	Fz (eV/Å)
C1	0.690	1.987	-0.847	0.017	0.030	-0.016
O2	0.169	0.783	-1.389	0.009	0.019	-0.012
C3	-0.099	-0.138	-0.464	0.020	0.061	0.023
C4	0.016	-0.194	0.890	0.924	1.943	1.675
C5	-0.462	-1.504	1.243	0.014	-0.006	0.089
C6	-0.817	-2.112	0.091	0.000	0.025	0.002
O7	-0.598	-1.276	-0.976	0.014	0.011	0.026
H8	1.626	1.796	-0.320	-0.013	-0.006	0.001
H9	-0.028	2.441	-0.164	0.002	-0.004	0.009
H10	0.868	2.646	-1.688	-0.002	-0.003	-0.008
H11	0.417	0.651	1.609	-0.987	-2.082	-1.784
H12	-0.526	-1.928	2.229	-0.003	0.009	-0.011
H13	-1.221	-3.076	-0.152	0.007	0.002	0.006

## C[S@](=O)CC(=O)C(=O)C[C@H]1CO1

atom	x (Å)	y (Å)	z (Å)	Fx (eV/Å)	Fy (eV/Å)	Fz (eV/Å)
C1	-1.186	1.544	-1.728	0.015	0.030	-0.044
S2	-1.413	2.064	-0.027	-0.016	-0.013	0.012
O3	-0.075	2.038	0.615	0.010	0.004	0.003
C4	-2.282	0.571	0.564	0.011	-0.010	0.001
C5	-1.368	-0.617	0.457	-0.002	0.003	-0.012
O6	-1.460	-1.453	-0.412	-0.003	0.010	0.007
C7	-0.301	-0.752	1.549	-0.009	0.005	-0.036
O8	-0.598	-0.448	2.681	-0.003	0.006	0.035
C9	1.025	-1.336	1.142	0.003	-0.013	0.025
C10	1.804	-0.394	0.259	-0.054	-0.030	-0.008
C11	2.721	-0.918	-0.749	-2.875	-2.175	1.098
O12	1.445	-0.392	-1.125	-0.069	0.041	0.002
H13	-0.575	0.645	-1.769	0.004	-0.009	0.004
H14	-0.670	2.367	-2.220	-0.010	-0.024	0.016
H15	-2.161	1.389	-2.187	-0.004	0.002	0.009
H16	-3.180	0.430	-0.033	0.003	-0.001	0.000
H17	-2.519	0.779	1.606	-0.004	0.002	0.004
H18	1.584	-1.545	2.054	-0.005	0.002	-0.016
H19	0.845	-2.261	0.593	0.004	0.004	-0.001
H20	1.975	0.597	0.659	0.008	0.012	0.005
H21	2.820	-1.990	-0.864	-0.048	-0.022	0.034
H22	3.500	-0.370	-1.037	3.042	2.177	-1.136

## COC(=O)COC(=O)OCCF

atom	x (Å)	y (Å)	z (Å)	Fx (eV/Å)	Fy (eV/Å)	Fz (eV/Å)
C1	0.036	-0.654	-3.879	-0.024	0.012	-0.016
O2	-0.688	-1.230	-2.784	0.005	-0.016	-0.001
C3	-0.770	-0.448	-1.702	-0.129	-0.056	-0.041
O4	-0.298	0.650	-1.608	0.022	0.041	0.029
C5	-1.565	-1.158	-0.627	-2.300	-0.198	-0.708
O6	-1.617	-0.390	0.560	-0.071	-0.032	-0.061
C7	-0.452	-0.343	1.215	0.004	-0.006	-0.015
O8	0.541	-0.952	0.914	0.013	-0.016	-0.008
O9	-0.598	0.465	2.257	-0.023	-0.001	0.001
C10	0.591	0.638	3.038	0.009	-0.010	0.021
C11	1.500	1.671	2.435	0.020	0.022	0.010
F12	0.938	2.929	2.568	-0.002	-0.002	-0.006
H13	1.054	-0.429	-3.577	0.023	0.003	0.009
H14	-0.451	0.258	-4.211	0.005	0.000	0.003
H15	0.022	-1.404	-4.661	0.002	-0.001	0.002
H16	-2.695	-1.283	-0.991	2.553	0.279	0.814
H17	-1.127	-2.137	-0.449	-0.095	-0.017	-0.014
H18	1.116	-0.312	3.120	0.002	0.004	0.005
H19	0.244	0.963	4.014	-0.003	0.005	-0.017
H20	1.663	1.481	1.376	0.001	-0.005	-0.003
H21	2.455	1.672	2.961	-0.012	-0.005	-0.006

## CCCC(=O)C(=O)CSC

atom	x (Å)	y (Å)	z (Å)	Fx (eV/Å)	Fy (eV/Å)	Fz (eV/Å)
C1	-3.061	1.331	-1.622	-0.014	0.010	-0.021
C2	-2.504	0.685	-0.362	0.013	0.013	0.026
C3	-1.126	0.097	-0.600	0.016	-0.049	-0.032
C4	-0.515	-0.514	0.628	0.036	0.002	-0.036
O5	-1.023	-0.503	1.725	-0.048	-0.001	0.082
C6	0.829	-1.237	0.435	0.197	-0.165	-0.099
O7	1.153	-1.637	-0.663	-0.050	0.028	-0.016
C8	1.698	-1.346	1.649	2.469	-2.469	-0.298
S9	2.525	0.262	1.782	0.004	-0.180	-0.028
C10	3.646	0.125	0.379	-0.001	0.062	-0.032
H11	-3.131	0.608	-2.435	-0.002	-0.006	0.000
H12	-2.421	2.146	-1.959	0.002	0.000	0.001
H13	-4.056	1.737	-1.450	0.007	0.000	0.006
H14	-2.448	1.416	0.445	-0.006	-0.002	-0.002
H15	-3.173	-0.101	-0.013	-0.008	-0.009	0.005
H16	-1.137	-0.666	-1.383	0.001	0.024	0.026
H17	-0.425	0.857	-0.957	0.009	0.012	-0.009
H18	1.104	-1.462	2.551	0.094	-0.120	0.014
H19	2.570	-2.307	1.520	-2.702	2.882	0.376
H20	4.174	1.074	0.313	-0.010	-0.005	-0.001
H21	3.099	-0.050	-0.545	0.009	-0.005	0.014
H22	4.363	-0.676	0.540	-0.016	-0.022	0.025

## CC#C[C@@H]1CC[C@@H](S)CC1

atom	x (Å)	y (Å)	z (Å)	Fx (eV/Å)	Fy (eV/Å)	Fz (eV/Å)
C1	0.201	4.022	-2.016	0.017	0.004	-0.022
C2	-0.042	2.749	-1.345	-0.007	-0.036	0.020
C3	-0.251	1.698	-0.789	0.002	0.023	-0.011
C4	-0.466	0.415	-0.118	0.006	-0.010	-0.026
C5	0.317	0.338	1.196	-0.001	0.007	0.031
C6	0.096	-1.000	1.895	0.279	0.000	-0.079
C7	0.465	-2.165	0.984	3.111	0.105	-0.599
S8	0.272	-3.772	1.808	0.156	0.045	-0.050
C9	-0.303	-2.096	-0.330	0.253	0.054	-0.029
C10	-0.084	-0.757	-1.028	0.029	0.007	0.002
H11	0.656	4.738	-1.334	-0.004	0.004	-0.001
H12	-0.731	4.448	-2.384	-0.006	0.007	0.004
H13	0.870	3.890	-2.865	-0.005	0.000	0.012
H14	-1.532	0.325	0.118	-0.009	0.006	0.005
H15	0.022	1.160	1.850	-0.009	0.005	0.001
H16	1.380	0.472	0.976	-0.009	-0.017	0.005
H17	-0.958	-1.098	2.174	-0.026	-0.045	-0.023
H18	0.675	-1.052	2.817	-0.017	-0.001	-0.012
H19	1.751	-2.111	0.727	-3.693	-0.147	0.736
H20	-1.054	-3.688	1.973	-0.014	0.028	-0.007
H21	-1.369	-2.227	-0.116	-0.003	-0.007	0.054
H22	-0.005	-2.920	-0.977	-0.003	-0.015	-0.007
H23	-0.663	-0.712	-1.950	-0.021	0.004	-0.014
H24	0.969	-0.651	-1.306	-0.026	-0.018	0.014

## COCCN(C)/C=C/c1ccc(N)cc1

atom	x (Å)	y (Å)	z (Å)	Fx (eV/Å)	Fy (eV/Å)	Fz (eV/Å)
C1	2.519	-3.344	-2.044	-1.201	-3.110	-0.437
O2	1.224	-3.433	-1.496	-0.120	-0.058	0.043
C3	0.327	-2.559	-2.143	0.025	0.003	0.032
C4	-1.011	-2.612	-1.431	0.000	0.019	0.015
N5	-1.019	-2.043	-0.097	-0.003	-0.012	-0.040
C6	-0.415	-2.819	0.962	0.002	0.006	0.034
C7	-0.910	-0.671	-0.023	0.014	0.028	0.019
C8	-0.356	0.040	0.980	-0.022	-0.017	-0.018
C9	-0.376	1.502	1.053	-0.002	0.025	0.007
C10	0.582	2.172	1.822	0.029	-0.038	0.008
C11	0.616	3.556	1.907	-0.001	0.016	-0.003
C12	-0.320	4.330	1.222	0.010	0.030	0.009
N13	-0.257	5.731	1.258	-0.002	-0.021	-0.003
C14	-1.288	3.677	0.459	-0.009	-0.026	-0.007
C15	-1.319	2.292	0.386	-0.011	0.002	-0.004
H16	2.896	-2.418	-1.932	1.330	3.328	0.414
H17	2.515	-3.594	-3.109	-0.018	-0.086	-0.018
H18	3.147	-4.053	-1.514	-0.009	-0.085	-0.008
H19	0.716	-1.533	-2.121	-0.008	0.012	-0.008
H20	0.201	-2.854	-3.192	-0.002	-0.003	-0.014
H21	-1.339	-3.650	-1.364	0.000	-0.011	-0.006
H22	-1.741	-2.069	-2.035	-0.003	0.000	0.004
H23	-0.619	-3.872	0.790	0.000	-0.007	-0.011
H24	-0.856	-2.523	1.915	0.007	-0.001	-0.007
H25	0.670	-2.685	1.018	-0.006	-0.001	0.000
H26	-1.354	-0.154	-0.867	0.003	-0.010	0.001
H27	0.153	-0.475	1.784	0.010	-0.005	0.001
H28	1.324	1.592	2.358	-0.020	0.011	-0.006
H29	1.378	4.042	2.503	-0.008	-0.007	0.001
H30	0.169	6.091	2.096	0.005	0.005	0.005
H31	-1.146	6.177	1.097	-0.004	0.003	-0.007
H32	-2.034	4.259	-0.068	0.003	0.005	0.001
H33	-2.111	1.819	-0.180	0.009	0.005	0.005